Calculated conformers (isolated molecules, atoms numbered as in the SMILES, hydrogens last, from a machine-learned potential, ±0.1 kcal/mol)

**C[S@@](=O)/C=C/[C@@H](O)Cl**

| conformer | shape | ΔE (kcal/mol) |
| --- | --- | --- |
| 1 | C1-S2-C4-C5 -119°; C4-C5-C6-O7 -2°; C5-C6-O7-H15 180° | 0.00 |
| 2 | C1-S2-C4-C5 -116°; C4-C5-C6-O7 124°; C5-C6-O7-H15 53° | 0.94 |
| 3 | C1-S2-C4-C5 -116°; C4-C5-C6-O7 134°; C5-C6-O7-H15 178° | 1.20 |
| 4 | C1-S2-C4-C5 119°; C4-C5-C6-O7 2°; C5-C6-O7-H15 -175° | 1.90 |
| 5 | C1-S2-C4-C5 116°; C4-C5-C6-O7 125°; C5-C6-O7-H15 177° | 2.76 |

**C[S@@](=O)/C=C/[C@H](O)Cl**

| conformer | shape | ΔE (kcal/mol) |
| --- | --- | --- |
| 1 | C1-S2-C4-C5 -116°; C4-C5-C6-O7 0°; C5-C6-O7-H15 178° | 0.00 |
| 2 | C1-S2-C4-C5 -119°; C4-C5-C6-O7 -122°; C5-C6-O7-H15 -54° | 1.18 |
| 3 | C1-S2-C4-C5 -120°; C4-C5-C6-O7 129°; C5-C6-O7-H15 173° | 1.49 |
| 4 | C1-S2-C4-C5 115°; C4-C5-C6-O7 -134°; C5-C6-O7-H15 179° | 2.66 |
| 5 | C1-S2-C4-C5 121°; C4-C5-C6-O7 134°; C5-C6-O7-H15 174° | 3.34 |

**C[S@@](=O)/C=C\[C@@H](O)Cl**

| conformer | shape | ΔE (kcal/mol) |
| --- | --- | --- |
| 1 | C1-S2-C4-C5 -96°; C4-C5-C6-O7 -42°; C5-C6-O7-H15 48°; hydrogen bond O7-H···O3 1.65 Å | 0.00 |
| 2 | C1-S2-C4-C5 -110°; C4-C5-C6-O7 58°; C5-C6-O7-H15 -84°; hydrogen bond O7-H···O3 1.82 Å | 2.45 |
| 3 | C1-S2-C4-C5 -124°; C4-C5-C6-O7 132°; C5-C6-O7-H15 -176° | 2.73 |
| 4 | C1-S2-C4-C5 105°; C4-C5-C6-O7 150°; C5-C6-O7-H15 -176° | 2.78 |

**C[S@@](=O)/C=C\[C@H](O)Cl**

| conformer | shape | ΔE (kcal/mol) |
| --- | --- | --- |
| 1 | C1-S2-C4-C5 -90°; C4-C5-C6-O7 19°; C5-C6-O7-H15 -54°; hydrogen bond O7-H···O3 1.66 Å | 0.00 |
| 2 | C1-S2-C4-C5 -97°; C4-C5-C6-O7 -81°; C5-C6-O7-H15 81°; hydrogen bond O7-H···O3 1.95 Å | 4.14 |
| 3 | C1-S2-C4-C5 -131°; C4-C5-C6-O7 -48°; C5-C6-O7-H15 82°; hydrogen bond O7-H···O3 1.82 Å | 4.21 |
| 4 | C1-S2-C4-C5 86°; C4-C5-C6-O7 -2°; C5-C6-O7-H15 173° | 4.77 |

**C[S@@](=O)/C=C\[C@@H](O)F**

| conformer | shape | ΔE (kcal/mol) |
| --- | --- | --- |
| 1 | C1-S2-C4-C5 -148°; C4-C5-C6-O7 -11°; C5-C6-O7-H15 51°; hydrogen bond O7-H···O3 1.73 Å | 0.00 |
| 2 | C1-S2-C4-C5 -121°; C4-C5-C6-O7 117°; C5-C6-O7-H15 -169° | 1.22 |
| 3 | C1-S2-C4-C5 -112°; C4-C5-C6-O7 98°; C5-C6-O7-H15 -166° | 1.26 |
| 4 | C1-S2-C4-C5 103°; C4-C5-C6-O7 167°; C5-C6-O7-H15 -172° | 1.54 |

**C[S@@](=O)/C=C\[C@H](O)F**

| conformer | shape | ΔE (kcal/mol) |
| --- | --- | --- |
| 1 | C1-S2-C4-C5 -86°; C4-C5-C6-O7 16°; C5-C6-O7-H15 -52°; hydrogen bond O7-H···O3 1.67 Å | 0.00 |
| 2 | C1-S2-C4-C5 -152°; C4-C5-C6-O7 72°; C5-C6-O7-H15 -57°; hydrogen bond O7-H···O3 1.79 Å | 0.50 |
| 3 | C1-S2-C4-C5 -119°; C4-C5-C6-O7 -62°; C5-C6-O7-H15 82°; hydrogen bond O7-H···O3 1.90 Å | 2.08 |
| 4 | C1-S2-C4-C5 93°; C4-C5-C6-O7 98°; C5-C6-O7-H15 -46° | 3.68 |